## Conformers (calculated, isolated molecules, atoms numbered as in the SMILES, hydrogens last, from a machine-learned potential, ±0.4 kJ/mol)

### C[S@](=O)C[C@@H](O)[C@H](O)[Si](C)(C)C

conformer,shape,ΔE (kJ/mol)
1,C1-S2-C4-C5 77°; S2-C4-C5-O6 68°; C4-C5-O6-H19 -60°; C4-C5-C7-O8 -175°; C5-C7-O8-H21 43°; hydrogen bond O6-H···O3 1.90 Å; hydrogen bond O8-H···O6 2.11 Å,0.0
2,C1-S2-C4-C5 165°; S2-C4-C5-O6 -70°; C4-C5-O6-H19 47°; C4-C5-C7-O8 -177°; C5-C7-O8-H21 41°; hydrogen bond O6-H···O3 1.92 Å; hydrogen bond O8-H···O6 2.15 Å,0.5
3,C1-S2-C4-C5 149°; S2-C4-C5-O6 43°; C4-C5-O6-H19 -79°; C4-C5-C7-O8 -179°; C5-C7-O8-H21 44°; hydrogen bond O6-H···O3 2.23 Å; hydrogen bond O8-H···O6 2.17 Å,8.0
4,C1-S2-C4-C5 77°; S2-C4-C5-O6 71°; C4-C5-O6-H19 -59°; C4-C5-C7-O8 52°; C5-C7-O8-H21 179°; hydrogen bond O6-H···O3 1.91 Å,8.4

### C[S@](=O)C[C@H](O)[C@@H](O)c1ccco1

conformer,shape,ΔE (kJ/mol)
1,C1-S2-C4-C5 180°; S2-C4-C5-O6 61°; C4-C5-O6-H20 -100°; C4-C5-C7-O8 82°; C5-C7-O8-H22 -81°; hydrogen bond O6-H···O8 2.09 Å; hydrogen bond O8-H···O3 1.81 Å,0.0
2,C1-S2-C4-C5 162°; S2-C4-C5-O6 -72°; C4-C5-O6-H20 52°; C4-C5-C7-O8 174°; C5-C7-O8-H22 -41°; hydrogen bond O6-H···O3 1.89 Å; hydrogen bond O8-H···O6 2.10 Å,0.0
3,C1-S2-C4-C5 164°; S2-C4-C5-O6 -69°; C4-C5-O6-H20 47°; C4-C5-C7-O8 66°; C5-C7-O8-H22 46°; hydrogen bond O6-H···O3 1.88 Å; hydrogen bond O8-H···O6 2.16 Å,2.7
4,C1-S2-C4-C5 165°; S2-C4-C5-O6 -72°; C4-C5-O6-H20 50°; C4-C5-C7-O8 -64°; C5-C7-O8-H22 163°; hydrogen bond O6-H···O3 1.92 Å,8.4
5,C1-S2-C4-C5 61°; S2-C4-C5-O6 -96°; C4-C5-O6-H20 -167°; C4-C5-C7-O8 169°; C5-C7-O8-H22 176°; hydrogen bond O6-H···O8 2.10 Å,8.5